# Vibrations, calculated (isolated molecules, harmonic)

## CC(C)(CC(F)(F)F)[C@@H]1CCO[C@]1(OC(=O)c1ncn[nH]1)B(O)O, C12H17BF3N3O5

Vibrational wavenumbers, cm⁻¹: 28, 35, 44, 45, 52, 88, 95, 119, 125, 133, 145, 162, 175, 189, 217, 223, 229, 258, 274, 290, 306, 312, 318, 335, 344, 396, 415, 457, 487, 496, 500, 520, 542, 546, 581, 598, 613, 627, 675, 680, 694, 709, 730, 760, 808, 821, 848, 850, 870, 879, 909, 926, 932, 952, 968, 977, 985, 1006, 1020, 1023, 1038, 1045, 1062, 1084, 1112, 1137, 1148, 1156, 1167, 1194, 1208, 1228, 1237, 1240, 1252, 1282, 1294, 1297, 1306, 1333, 1339, 1341, 1377, 1392, 1399, 1409, 1414, 1434, 1436, 1472, 1482, 1492, 1497, 1499, 1509, 1518, 1528, 1539, 1580, 1767, 3040, 3048, 3066, 3068, 3093, 3101, 3107, 3113, 3117, 3122, 3141, 3148, 3150, 3278, 3655, 3844, 3886
Zero-point energy: 198.1 kcal/mol
Entropy at 298.15 K (vibrations below 60 cm^-1 counted as 60): 658.0 J/(mol K)
Rotational constants (GHz): 0.383, 0.148, 0.128

## N#CCCNC(=O)[C@@H](N)CCl, C6H10ClN3O

Vibrational wavenumbers, cm⁻¹: 23, 43, 57, 100, 121, 162, 183, 253, 280, 288, 323, 373, 398, 437, 501, 568, 608, 674, 718, 800, 841, 874, 879, 906, 927, 1015, 1043, 1096, 1122, 1149, 1169, 1235, 1242, 1270, 1281, 1301, 1353, 1368, 1405, 1415, 1481, 1486, 1490, 1562, 1670, 1732, 2296, 3058, 3074, 3079, 3090, 3125, 3140, 3177, 3489, 3584, 3598
Zero-point energy: 105.7 kcal/mol
Entropy at 298.15 K (vibrations below 60 cm^-1 counted as 60): 461.1 J/(mol K)
Rotational constants (GHz): 1.785, 0.438, 0.403

## N#CCC(=O)O/N=C\Oc1ccccc1, C10H8N2O3

Vibrational wavenumbers, cm⁻¹: 16, 32, 48, 74, 91, 143, 153, 162, 237, 290, 358, 410, 419, 439, 461, 513, 540, 547, 587, 622, 686, 704, 736, 772, 840, 843, 918, 928, 930, 960, 969, 985, 997, 1006, 1020, 1045, 1098, 1166, 1175, 1189, 1207, 1263, 1305, 1323, 1331, 1351, 1359, 1456, 1493, 1530, 1643, 1648, 1728, 1841, 2305, 3095, 3157, 3189, 3195, 3201, 3205, 3213, 3219
Zero-point energy: 104.9 kcal/mol
Entropy at 298.15 K (vibrations below 60 cm^-1 counted as 60): 488.8 J/(mol K)
Rotational constants (GHz): 1.506, 0.258, 0.229

## CC(=O)Cc1cc(N)[nH]n1, C6H9N3O

Vibrational wavenumbers, cm⁻¹: 32, 47, 85, 130, 133, 213, 264, 346, 395, 417, 478, 497, 552, 644, 666, 709, 762, 783, 804, 821, 900, 998, 1017, 1047, 1053, 1126, 1142, 1182, 1192, 1261, 1306, 1342, 1396, 1450, 1467, 1478, 1485, 1498, 1541, 1625, 1669, 1775, 3043, 3067, 3115, 3133, 3165, 3265, 3542, 3640, 3684
Zero-point energy: 96.3 kcal/mol
Entropy at 298.15 K (vibrations below 60 cm^-1 counted as 60): 419.9 J/(mol K)
Rotational constants (GHz): 2.912, 0.765, 0.699

## CC(C)(C)[C@@H]1CCN(C(=O)O)C1, C9H17NO2

Vibrational wavenumbers, cm⁻¹: 32, 56, 104, 132, 162, 184, 228, 244, 268, 270, 286, 312, 352, 376, 423, 461, 513, 533, 542, 587, 658, 771, 783, 822, 873, 896, 949, 950, 958, 966, 1003, 1010, 1038, 1042, 1095, 1123, 1136, 1204, 1211, 1234, 1247, 1264, 1272, 1290, 1301, 1316, 1347, 1369, 1379, 1403, 1406, 1408, 1433, 1488, 1491, 1493, 1494, 1500, 1514, 1516, 1526, 1530, 1539, 1792, 3002, 3024, 3027, 3034, 3036, 3045, 3060, 3099, 3102, 3104, 3105, 3110, 3111, 3114, 3118, 3126, 3814
Zero-point energy: 161.7 kcal/mol
Entropy at 298.15 K (vibrations below 60 cm^-1 counted as 60): 464.2 J/(mol K)
Rotational constants (GHz): 2.002, 0.503, 0.446

## CNc1nnncc1NN/C=N/O, C5H9N7O

Vibrational wavenumbers, cm⁻¹: 29, 39, 121, 144, 151, 172, 196, 235, 261, 296, 316, 332, 408, 432, 449, 494, 533, 596, 621, 646, 669, 747, 790, 800, 871, 930, 947, 951, 1010, 1056, 1082, 1096, 1111, 1152, 1167, 1222, 1265, 1288, 1311, 1349, 1443, 1448, 1469, 1490, 1497, 1501, 1521, 1542, 1615, 1638, 1718, 3044, 3125, 3161, 3164, 3221, 3432, 3592, 3600, 3850
Zero-point energy: 106.3 kcal/mol
Entropy at 298.15 K (vibrations below 60 cm^-1 counted as 60): 459.8 J/(mol K)
Rotational constants (GHz): 1.217, 0.496, 0.424